## Calculated isomers of C8H8BrN3 (gas phase, 298.15 K, ±2 kJ/mol)

isomer: relative enthalpy (kJ/mol)
NCc1ccc2nc(Br)[nH]c2c1: 28
NCc1nc2ccc(Br)cc2[nH]1: 0